Geometry (calculated, gas phase, Å, at the energy minimum)

19
C6H12S
S -1.723 1.303 -1.572
C -1.420 -0.563 0.321
C -0.072 0.141 0.211
H -1.417 -1.444 -0.326
C 1.110 -0.773 0.505
H 0.651 1.562 -1.290
H 1.097 -1.603 -0.207
C -0.036 0.724 -1.200
H 2.650 0.337 -0.549
H 3.269 -0.734 0.701
C 2.453 -0.060 0.446
H -3.388 -0.061 -0.489
H -2.719 1.145 0.620
H -0.064 0.974 0.923
H -1.622 -0.893 1.341
H 2.478 0.775 1.148
H 0.252 -0.044 -1.920
H 0.975 -1.212 1.497
C -2.473 0.425 -0.159
SMILES: CC[C@@H]1CCSC1

27
C12H12O3
H 0.918 -1.144 2.703
C 0.456 0.687 0.703
C 0.405 -0.243 3.047
H 1.469 1.571 -2.207
H 1.287 2.500 0.127
C 0.786 0.891 2.126
C 0.504 -0.915 -2.397
C 0.663 -0.121 4.545
H -0.047 -0.232 0.428
H -0.657 -0.458 2.915
H -3.350 -0.972 -2.529
H -2.067 -3.022 -3.055
C -1.601 0.210 -2.146
C -0.209 0.245 -2.098
H 1.586 -0.897 -2.364
O 1.261 0.986 4.976
C 0.511 1.497 -1.685
C -0.160 -2.088 -2.740
H 0.406 -2.978 -2.974
O 1.336 1.907 2.529
H -0.058 2.379 -1.990
O 0.334 -1.005 5.287
C 0.781 1.604 -0.214
H -2.165 1.105 -1.916
C -2.270 -0.961 -2.489
C -1.550 -2.113 -2.786
H 1.429 1.565 4.203
SMILES: O=C(O)CC(=O)/C=C/Cc1ccccc1